## Bonds broken and formed, calculated (gas phase, 298.15 K, bond dissociation enthalpies in kcal/mol, from a machine-learned potential, ±0.5 kcal/mol)

COC1COC(C)C1 + [H][H] (hydrogen) → C (methane) + CC1CC(O)CO1; broken C-O in COC1COC(C)C1 83.6, H-H in [H][H] (hydrogen) 104.1; formed C-H in C (methane) 104.7, O-H in CC1CC(O)CO1 105.7; ΔH 187.7 - 210.4 = -22.7 kcal/mol

CC(C)COC(=O)C(N)N + CCl (chloromethane) → CCOC(=O)C(N)N + CC(C)Cl; broken C-C in CC(C)COC(=O)C(N)N 88.8, C-Cl in CCl (chloromethane) 83.6; formed C-C in CCOC(=O)C(N)N 90.4, C-Cl in CC(C)Cl 85.3; ΔH 172.4 - 175.7 = -3.3 kcal/mol

O=C1CCC(Br)CC1C(F)(F)F + C (methane) → CC1CC(Br)CCC1=O + FC(F)F (fluoroform); broken C-C in O=C1CCC(Br)CC1C(F)(F)F 89.1, C-H in C (methane) 104.7; formed C-C in CC1CC(Br)CCC1=O 82.7, C-H in FC(F)F (fluoroform) 106.6; ΔH 193.8 - 189.3 = 4.5 kcal/mol

COC(=O)CCC(C)C1CC1 + [H][H] (hydrogen) → CCC(C)C1CC1 + COC=O (methyl formate); broken C-C in COC(=O)CCC(C)C1CC1 94.3, H-H in [H][H] (hydrogen) 104.1; formed C-H in CCC(C)C1CC1 100.9, C-H in COC=O (methyl formate) 99.4; ΔH 198.4 - 200.3 = -1.9 kcal/mol

CC(=O)CC(=O)NCS(C)(=O)=O + O (water) → CC(=O)CC(=O)NO + CS(C)(=O)=O (dimethyl sulfone); broken N-C in CC(=O)CC(=O)NCS(C)(=O)=O 101.1, O-H in O (water) 118.6; formed N-O in CC(=O)CC(=O)NO 72.5, C-H in CS(C)(=O)=O (dimethyl sulfone) 104.6; ΔH 219.7 - 177.1 = 42.6 kcal/mol

CC(=O)CC(O)COC(C)=O + C (methane) → CC(=O)CC(C)O + COC(C)=O (methyl acetate); broken C-C in CC(=O)CC(O)COC(C)=O 86.5, C-H in C (methane) 104.7; formed C-C in CC(=O)CC(C)O 86.9, C-H in COC(C)=O (methyl acetate) 99.4; ΔH 191.2 - 186.3 = 4.9 kcal/mol